**Tautomeric equilibria (computed, gas phase, 298.15 K, ±0.03 eV)**

tautomer A: tautomer B | ΔH (A to B) (eV) | ΔG (A to B) (eV)
C=CC(OCC=CC(=O)O)C(=O)OC: C=CC(OCC=CC(=O)O)=C(O)OC | 0.833 | 0.811
C=CC(OCC=CC(C)=O)c1cccs1: C=CC(OCC=CC(=C)O)c1cccs1 | 0.481 | 0.472
C=CC(OCC=CC(N)=O)c1ccc(OC)cc1: C=CC(OCC=CC(=N)O)c1ccc(OC)cc1 | 0.522 | 0.597
C=CC(OCC=CC1CCC1)C(=O)OC: C=CC(OCC=CC1CCC1)=C(O)OC | 0.854 | 0.820
C=CC(OCC=CC1CO1)C(=O)O: C=CC(OCC=CC1CO1)=C(O)O | 0.751 | 0.739
C=CC(OCC=CCC(=O)O)C(F)(F)F: C=CC(OCC=CC=C(O)O)C(F)(F)F | 0.920 | 0.912
C=CC(OCC=CCCO)C(=O)OC: C=CC(OCC=CCCO)=C(O)OC | 0.680 | 0.687
C=CC(OCC=CCOC)C(=O)OC: C=CC(OCC=CCOC)=C(O)OC | 0.818 | 0.780
C=CC(OCC=CN)C(=C)C: C=CC(OCCC=N)C(=C)C | -0.028 | -0.053
C=CC(OCC=CNC(C)=O)C(C)=O: C=CC(OCCC=NC(=C)O)=C(C)O | 1.233 | 1.262
C=CC(OCC=CNC(C)=O)C(C)=O: CC=C(OCCC=NC(C)=O)C(C)=O | 0.178 | 0.152
C=CC(OCC=CNC(C)=O)C(C)=O: C=CC(OCC=CNC(=C)O)C(C)=O | 1.210 | 1.205
C=CC(OCC=CNC(C)=O)C(C)=O: CC=C(OCC=CN=C(C)O)C(C)=O | 0.453 | 0.426
C=CC(OCC=CNC(C)=O)c1cccs1: C=CC(OCC=CN=C(C)O)c1cccs1 | 0.684 | 0.679
C=CC(OCC=CNC(C)=O)c1cccs1: C=CC(OCCC=NC(C)=O)c1cccs1 | 0.392 | 0.378
C=CC(OCC=CNC(C)=O)c1cccs1: C=CC(OCC=CNC(=C)O)c1cccs1 | 1.213 | 1.251
C=CC(OCC=CNC(C)=O)c1cccs1: C=CC(OCCC=NC(=C)O)c1cccs1 | 1.091 | 1.087
C=CC(OCC=CO)c1ccc(N)cc1: C=CC(OCCC=O)c1ccc(N)cc1 | -0.250 | -0.279